Proton affinities (calculated, isolated molecules, 298.15 K, machine-learned potential, ±0.4 kcal/mol)

CC(=N)C(C)=O

ion formed         atom  proton affinity (kcal/mol)
CC(=[NH2+])C(C)=O  N     215.0
CC(=N)C(C)=[OH+]   O     191.6

CC(=N)C(C)C

ion formed        atom  proton affinity (kcal/mol)
CC(=[NH2+])C(C)C  N     227.9